Heats of reaction, computed (gas phase, 298.15 K, ±2 kJ/mol):

reaction: ΔH (kJ/mol); ΔG (kJ/mol); log10 K
CC(F)CCBr + chlorine (ClCl) → FC(CCl)CCBr + hydrogen chloride (Cl): -109; -106; 18.6